Isomers of C10H7NO3 (computed, gas phase, 298.15 K, ±3 kJ/mol):

| isomer | enthalpy above the lowest of these (kJ/mol) |
| --- | --- |
| O=C(O)c1ccc2ccc(O)cc2n1 | 0.0 |
| COc1ccc(C(=O)C(=O)C#N)cc1 | 235.1 |
| O=[N+]([O-])c1ccc2cccc(O)c2c1 | 312.2 |